Effects of one substituent, computed (gas phase, 298.15 K, ±0.5 kcal/mol)

Addition of hydrogen cyanide to the carbonyl group with C#N:

substituent: molecule | product | reaction enthalpy (kcal/mol)
dimethylamino: CN(C)CC(=O)CF | CN(C)CC(O)(C#N)CF | -15.4
acetamido: CC(=O)NCC(=O)CF | CC(=O)NCC(O)(C#N)CF | -15.3
methylsulfonyl: CS(=O)(=O)CC(=O)CF | CS(=O)(=O)CC(O)(C#N)CF | -13.8
carboxy: O=C(O)CC(=O)CF | N#CC(O)(CF)CC(=O)O | -13.5
azido: [N-]=[N+]=NCC(=O)CF | N#CC(O)(CF)CN=[N+]=[N-] | -13.0
benzyl: O=C(CF)CCc1ccccc1 | N#CC(O)(CF)CCc1ccccc1 | -12.4
trifluoromethyl: O=C(CF)CC(F)(F)F | N#CC(O)(CF)CC(F)(F)F | -11.1
tert-butyl: CC(C)(C)CC(=O)CF | CC(C)(C)CC(O)(C#N)CF | -9.8

Deprotonation enthalpy:

substituent: molecule | product | deprotonation enthalpy (kcal/mol)
methylsulfonyl: CS(=O)(=O)C(=O)C1CC1 | CS(=O)(=O)C(=O)[C-]1CC1 | 355.7
trifluoromethoxy: O=C(OC(F)(F)F)C1CC1 | O=C(OC(F)(F)F)[C-]1CC1 | 366.8
acetyl: CC(=O)C(=O)C1CC1 | CC(=O)C(=O)[C-]1CC1 | 369.0
carboxy: O=C(O)C(=O)C1CC1 | O=C(O)C(=O)[C-]1CC1 | 370.4
2-oxopropyl: CC(=O)CC(=O)C1CC1 | CC(=O)CC(=O)[C-]1CC1 | 370.6
acetamido: CC(=O)NC(=O)C1CC1 | CC(=O)NC(=O)[C-]1CC1 | 371.8
methoxymethyl: COCC(=O)C1CC1 | COCC(=O)[C-]1CC1 | 377.0
allyl: C=CCC(=O)C1CC1 | C=CCC(=O)[C-]1CC1 | 377.2

Imine formation with methylamine with CN:

substituent: molecule | product | reaction enthalpy (kcal/mol)
carboxy: CC(=O)NC(=O)C(=O)C(=O)O | CN=C(C(=O)O)C(=O)NC(C)=O + O | -11.4
H: CC(=O)NC(=O)C=O | CN=CC(=O)NC(C)=O + O | -9.9
methoxymethyl: COCC(=O)C(=O)NC(C)=O | CN=C(COC)C(=O)NC(C)=O + O | -5.5
cyclobutyl: CC(=O)NC(=O)C(=O)C1CCC1 | CN=C(C(=O)NC(C)=O)C1CCC1 + O | -2.5
4-aminophenyl: CC(=O)NC(=O)C(=O)c1ccc(N)cc1 | CN=C(C(=O)NC(C)=O)c1ccc(N)cc1 + O | -2.5
isopropenyl: C=C(C)C(=O)C(=O)NC(C)=O | C=C(C)C(=NC)C(=O)NC(C)=O + O | -2.0